Isomers of C10H14O2, computed (isolated molecules, 298.15 K, ±2 kJ/mol):

{"isomer": "C=C/C=C(/C(=O)CO)C1CCC1", "relative_enthalpy_kj_per_mol": 120}
{"isomer": "C=C(C)[C@H]1CC[C@@H]([C@@H]2CO2)C1=O", "relative_enthalpy_kj_per_mol": 92}
{"isomer": "COC(=O)C1=CCC[C@H]1C1CC1", "relative_enthalpy_kj_per_mol": 31}
{"isomer": "CCCOc1cccc(OC)c1", "relative_enthalpy_kj_per_mol": 0}